Vibrations of CCO[C@H]1CC[C@@]2(O)CCS[C@H]2[C@]1(Cl)C(=O)Nc1ccncn1, C15H20ClN3O3S (calculated, gas phase, harmonic)

Harmonic vibrations (cm^-1): 19, 31, 37, 65, 73, 85, 97, 118, 131, 137, 174, 194, 204, 212, 230, 240, 254, 261, 276, 289, 319, 361, 367, 384, 392, 410, 424, 473, 478, 494, 536, 556, 581, 598, 637, 666, 678, 683, 704, 731, 778, 792, 793, 809, 828, 871, 880, 889, 899, 916, 943, 962, 986, 987, 997, 1003, 1012, 1024, 1028, 1060, 1079, 1091, 1092, 1102, 1126, 1135, 1164, 1168, 1180, 1187, 1194, 1206, 1208, 1221, 1246, 1266, 1276, 1307, 1314, 1320, 1332, 1342, 1346, 1360, 1370, 1384, 1394, 1409, 1413, 1424, 1449, 1478, 1488, 1491, 1492, 1492, 1508, 1508, 1528, 1557, 1618, 1633, 1739, 2999, 3036, 3040, 3051, 3061, 3067, 3068, 3070, 3073, 3115, 3121, 3125, 3132, 3136, 3139, 3184, 3193, 3265, 3579, 3794
Zero-point energy: 915 kJ/mol
Entropy at 298.15 K (vibrations below 60 cm^-1 counted as 60): 638.9 J/(mol K)
Rotational constants (GHz): 0.335, 0.170, 0.134